Computed isomers of C6H10ClNO2 (isolated molecules, 298.15 K, machine-learned potential, ±0.8 kJ/mol):

isomer: relative enthalpy (kJ/mol)
COC(=O)/C=C/N(C)CCl: 0
COC(=O)/C=C\N(C)CCl: 24